## Conformers, calculated (isolated molecules, atoms numbered as in the SMILES, hydrogens last, ±0.004 eV)

### CC(C)[C@@H]1C[C@@H]1/C=C/CC(=O)O

conformer: shape, energy above the lowest (eV)
1: C1-C2-C4-C5 152°; C5-C6-C7-C8 150°; C7-C8-C9-C10 -125°; C8-C9-C10-O11 -3°; C9-C10-O12-H28 179°, 0.000
2: C1-C2-C4-C5 151°; C5-C6-C7-C8 149°; C7-C8-C9-C10 128°; C8-C9-C10-O11 17°; C9-C10-O12-H28 -178°, 0.003
3: C1-C2-C4-C5 153°; C5-C6-C7-C8 9°; C7-C8-C9-C10 117°; C8-C9-C10-O11 4°; C9-C10-O12-H28 -179°, 0.007
4: C1-C2-C4-C5 151°; C5-C6-C7-C8 147°; C7-C8-C9-C10 116°; C8-C9-C10-O11 -123°; C9-C10-O12-H28 -179°, 0.011
5: C1-C2-C4-C5 155°; C5-C6-C7-C8 14°; C7-C8-C9-C10 -130°; C8-C9-C10-O11 -12°; C9-C10-O12-H28 178°, 0.033

### CC(C)[C@@H]1C[C@H]1/C=C/CC(=O)O

1: C1-C2-C4-C5 -83°; C5-C6-C7-C8 -146°; C7-C8-C9-C10 128°; C8-C9-C10-O11 16°; C9-C10-O12-H28 -178°, 0.000
2: C1-C2-C4-C5 -84°; C5-C6-C7-C8 -19°; C7-C8-C9-C10 -126°; C8-C9-C10-O11 -10°; C9-C10-O12-H28 179°, 0.040
3: C1-C2-C4-C5 155°; C5-C6-C7-C8 94°; C7-C8-C9-C10 127°; C8-C9-C10-O11 13°; C9-C10-O12-H28 -178°, 0.044
4: C1-C2-C4-C5 -83°; C5-C6-C7-C8 -18°; C7-C8-C9-C10 -115°; C8-C9-C10-O11 122°; C9-C10-O12-H28 180°, 0.055
5: C1-C2-C4-C5 154°; C5-C6-C7-C8 93°; C7-C8-C9-C10 -118°; C8-C9-C10-O11 122°; C9-C10-O12-H28 180°, 0.063

### CC#CCNC(=O)[C@@H](N)[C@@H]1CO1

1: C3-C4-N5-C6 169°; C4-N5-C6-O7 2°; N5-C6-C8-N9 -15°; C6-C8-N9-H20 -83°; C6-C8-C10-C11 -91°, 0.000
2: C3-C4-N5-C6 107°; C4-N5-C6-O7 8°; N5-C6-C8-N9 -13°; C6-C8-N9-H20 159°; C6-C8-C10-C11 -90°; hydrogen bond N9-H···O12 2.25 Å, 0.001
3: C3-C4-N5-C6 140°; C4-N5-C6-O7 3°; N5-C6-C8-N9 -13°; C6-C8-N9-H20 -84°; C6-C8-C10-C11 -91°; hydrogen bond N9-H···O12 2.26 Å, 0.002
4: C3-C4-N5-C6 163°; C4-N5-C6-O7 1°; N5-C6-C8-N9 -167°; C6-C8-N9-H20 -139°; C6-C8-C10-C11 140°; hydrogen bond N5-H···O12 2.09 Å; hydrogen bond N9-H···O7 2.11 Å, 0.038
5: C3-C4-N5-C6 141°; C4-N5-C6-O7 2°; N5-C6-C8-N9 -167°; C6-C8-N9-H20 -139°; C6-C8-C10-C11 141°; hydrogen bond N5-H···O12 2.08 Å; hydrogen bond N9-H···O7 2.11 Å, 0.044

### C=C[C@@H](OC(=O)CNC(C)=O)B(O)O

1: C1-C2-C3-O4 132°; C2-C3-O4-C5 -173°; C3-O4-C5-O6 3°; O4-C5-C7-N8 139°; C5-C7-N8-C9 -57°; hydrogen bond O14-H···O11 1.90 Å, 0.000
2: C1-C2-C3-O4 129°; C2-C3-O4-C5 -82°; C3-O4-C5-O6 -2°; O4-C5-C7-N8 179°; C5-C7-N8-C9 -169°, 0.188
3: C1-C2-C3-O4 127°; C2-C3-O4-C5 -160°; C3-O4-C5-O6 2°; O4-C5-C7-N8 22°; C5-C7-N8-C9 156°, 0.498

### CC#C/C(COC)=N/O

1: C3-C4-C5-O6 0°; C4-C5-O6-C7 -180°; C4-N8-O9-H18 179°, 0.000
2: C3-C4-C5-O6 63°; C4-C5-O6-C7 69°; C4-N8-O9-H18 179°, 0.001
3: C3-C4-C5-O6 104°; C4-C5-O6-C7 -66°; C4-N8-O9-H18 -178°, 0.050
4: C3-C4-C5-O6 139°; C4-C5-O6-C7 -66°; C4-N8-O9-H18 14°; hydrogen bond O9-H···O6 1.81 Å, 0.080
5: C3-C4-C5-O6 136°; C4-C5-O6-C7 177°; C4-N8-O9-H18 20°; hydrogen bond O9-H···O6 1.80 Å, 0.135

### CC#C/C(COC)=N\O

1: C3-C4-C5-O6 -58°; C4-C5-O6-C7 -68°; C4-N8-O9-H18 -180°, 0.000
2: C3-C4-C5-O6 -58°; C4-C5-O6-C7 -67°; C4-N8-O9-H18 -180°, 0.000
3: C3-C4-C5-O6 -63°; C4-C5-O6-C7 178°; C4-N8-O9-H18 179°, 0.042
4: C3-C4-C5-O6 62°; C4-C5-O6-C7 -178°; C4-N8-O9-H18 -179°, 0.043
5: C3-C4-C5-O6 76°; C4-C5-O6-C7 -80°; C4-N8-O9-H18 -180°, 0.074